Conformers of O=C(OC1CCCCC1)[C@@H]1CCSC1 (calculated, isolated molecules, atoms numbered as in the SMILES, hydrogens last, machine-learned potential, ±0.4 kJ/mol)

| conformer | shape | ΔE (kJ/mol) |
| --- | --- | --- |
| 1 | O1-C2-O3-C4 -3°; C2-O3-C4-C5 158°; O1-C2-C10-C11 85°; O3 on C4 equatorial | 0.00 |
| 2 | O1-C2-O3-C4 2°; C2-O3-C4-C5 81°; O1-C2-C10-C11 20°; O3 on C4 equatorial | 0.10 |
| 3 | O1-C2-O3-C4 -1°; C2-O3-C4-C5 84°; O1-C2-C10-C11 84°; O3 on C4 equatorial | 0.33 |
| 4 | O1-C2-O3-C4 2°; C2-O3-C4-C5 -161°; O1-C2-C10-C11 -3°; O3 on C4 axial | 1.58 |
| 5 | O1-C2-O3-C4 -1°; C2-O3-C4-C5 -157°; O1-C2-C10-C11 77°; O3 on C4 axial | 1.97 |